Effects of one substituent (calculated, isolated molecules, 298.15 K, machine-learned potential, ±0.5 kcal/mol)

Bond dissociation enthalpy

substituent	molecule	product	bond dissociation enthalpy (kcal/mol)
dimethylamino	CN(C)c1cc(C(N)=O)[nH]n1	CN(C)C1=N[N]C(C(N)=O)=C1 + [H]	86.9
methylthio	CSc1cc(C(N)=O)[nH]n1	CSC1=N[N]C(C(N)=O)=C1 + [H]	95.4
methoxy	COc1cc(C(N)=O)[nH]n1	COC1=N[N]C(C(N)=O)=C1 + [H]	97.0
mercapto	NC(=O)c1cc(S)n[nH]1	NC(=O)C1=CC(S)=N[N]1 + [H]	97.4
acetoxy	CC(=O)Oc1cc(C(N)=O)[nH]n1	CC(=O)OC1=N[N]C(C(N)=O)=C1 + [H]	102.7
methyl	Cc1cc(C(N)=O)[nH]n1	CC1=N[N]C(C(N)=O)=C1 + [H]	104.4
isopropyl	CC(C)c1cc(C(N)=O)[nH]n1	CC(C)C1=N[N]C(C(N)=O)=C1 + [H]	104.5
benzyl	NC(=O)c1cc(Cc2ccccc2)n[nH]1	NC(=O)C1=CC(Cc2ccccc2)=N[N]1 + [H]	105.3
H	NC(=O)c1ccn[nH]1	NC(=O)C1=CC=N[N]1 + [H]	108.0
methoxycarbonyl	COC(=O)c1cc(C(N)=O)[nH]n1	COC(=O)C1=N[N]C(C(N)=O)=C1 + [H]	111.2
methylsulfonyl	CS(=O)(=O)c1cc(C(N)=O)[nH]n1	CS(=O)(=O)C1=N[N]C(C(N)=O)=C1 + [H]	111.3
carboxy	NC(=O)c1cc(C(=O)O)n[nH]1	NC(=O)C1=CC(C(=O)O)=N[N]1 + [H]	111.4

substituent	molecule	product	bond dissociation enthalpy (kcal/mol)
nitro	COCN(C)C(=O)C[N+](=O)[O-]	CO[CH]N(C)C(=O)C[N+](=O)[O-] + [H]	94.4
amino	COCN(C)C(=O)CN	CO[CH]N(C)C(=O)CN + [H]	94.4
cyclopropyl	COCN(C)C(=O)CC1CC1	CO[CH]N(C)C(=O)CC1CC1 + [H]	94.5
carboxy	COCN(C)C(=O)CC(=O)O	CO[CH]N(C)C(=O)CC(=O)O + [H]	94.5
aminomethyl	COCN(C)C(=O)CCN	CO[CH]N(C)C(=O)CCN + [H]	94.6
hydroxymethyl	COCN(C)C(=O)CCO	CO[CH]N(C)C(=O)CCO + [H]	94.6
tert-butyl	COCN(C)C(=O)CC(C)(C)C	CO[CH]N(C)C(=O)CC(C)(C)C + [H]	94.8
trifluoromethoxy	COCN(C)C(=O)COC(F)(F)F	CO[CH]N(C)C(=O)COC(F)(F)F + [H]	94.8
methylthio	COCN(C)C(=O)CSC	CO[CH]N(C)C(=O)CSC + [H]	94.8
trifluoromethyl	COCN(C)C(=O)CC(F)(F)F	CO[CH]N(C)C(=O)CC(F)(F)F + [H]	95.1
acetamido	COCN(C)C(=O)CNC(C)=O	CO[CH]N(C)C(=O)CNC(C)=O + [H]	95.2
acetyl	COCN(C)C(=O)CC(C)=O	CO[CH]N(C)C(=O)CC(C)=O + [H]	95.3

Imine formation with methylamine with CN

substituent	molecule	product	reaction enthalpy (kcal/mol)
nitro	CC(C)CC(CC=O)[N+](=O)[O-]	CN=CCC(CC(C)C)[N+](=O)[O-] + O	-6.1
benzyl	CC(C)CC(CC=O)Cc1ccccc1	CN=CCC(Cc1ccccc1)CC(C)C + O	-4.9
methyl	CC(C)CC(C)CC=O	CN=CCC(C)CC(C)C + O	-4.6
H	CC(C)CCCC=O	CN=CCCCC(C)C + O	-4.3
amino	CC(C)CC(N)CC=O	CN=CCC(N)CC(C)C + O	-3.7
4-fluorophenyl	CC(C)CC(CC=O)c1ccc(F)cc1	CN=CCC(CC(C)C)c1ccc(F)cc1 + O	-1.8